Reaction thermochemistry (computed, gas phase, 298.15 K, machine-learned potential, ±0.7 kcal/mol):

reaction	type	ΔH (kcal/mol)	ΔG (kcal/mol)	log10 K
CON1CCC(CN)C1 + C ⇌ CN + CON1CCC(C)C1	exchange of groups with methane	4.6	2.6	-1.9
CON1CCC(CN)C1 + ClCl ⇌ CON1CCC(Cl)(CN)C1 + Cl	chlorination of a saturated carbon	-34.3	-33.0	24.2
COC(=O)C1CC(=O)N(S)C1 + O ⇌ CO + O=C(O)C1CC(=O)N(S)C1	hydrolysis of the C(=O)-O bond	5.3	4.1	-3.0
COC(=O)C1CC(=O)N(S)C1 + ClCl ⇌ COC(=O)C1CN(S)C(=O)C1Cl + Cl	chlorination of a saturated carbon	-26.3	-25.5	18.7
O=S(=O)(O)Oc1cccc(CC2CC2)c1 + ClCl ⇌ O=S(=O)(O)Oc1cccc(C(Cl)C2CC2)c1 + Cl	chlorination of a saturated carbon	-29.6	-28.8	21.1
O=S(=O)(O)Oc1cccc(CC2CC2)c1 + ClCl ⇌ O=S(=O)(O)Oc1cc(CC2CC2)ccc1Cl + Cl	chlorination of the aromatic ring	-28.1	-27.2	20.0